Reaction energies, computed (gas phase, 298.15 K, ±2 to 4 kJ/mol)

reaction	reaction enthalpy (kJ/mol)
O=[N+]([O-])CCc1cccc(Br)c1 + chlorine (ClCl) → O=[N+]([O-])CCc1cccc(Br)c1Cl + hydrogen chloride (Cl)	-116
O=[N+]([O-])CCc1cccc(Br)c1 + hydrogen chloride (Cl) → O=[N+]([O-])CCc1cccc(Cl)c1 + hydrogen bromide (Br)	4
N#Cc1ccc(CCc2ccc(C#N)cc2)cc1 + chlorine (ClCl) → N#Cc1ccc(CCc2ccc(C#N)cc2Cl)cc1 + hydrogen chloride (Cl)	-121
N#Cc1ccc(CCc2ccc(C#N)cc2)cc1 + chlorine (ClCl) → N#Cc1ccc(CCc2ccc(C#N)c(Cl)c2)cc1 + hydrogen chloride (Cl)	-115
CSN1CCOC(C)C1 + chlorine (ClCl) → CSN1CCOC(CCl)C1 + hydrogen chloride (Cl)	-114
CSN1CCOC(C)C1 + chlorine (ClCl) → CSN1CC(C)OC(Cl)C1 + hydrogen chloride (Cl)	-135
CC(=O)ON=CN(C)C + chlorine (ClCl) → CN(C)C=NOC(=O)CCl + hydrogen chloride (Cl)	-98
CC(=O)ON=CN(C)C + hydrogen ([H][H]) → CC(=O)ONCN(C)C	-52
CC(C)(CCc1ccccc1)c1ccccc1 + nitric acid (O[N+](=O)[O-]) → CC(C)(CCc1ccccc1)c1cccc([N+](=O)[O-])c1 + water (O)	-135
CC(C)(CCc1ccccc1)c1ccccc1 + methane (C) → tert-butylbenzene (CC(C)(C)c1ccccc1) + ethylbenzene (CCc1ccccc1)	14
CC(=O)NCC(=O)OC(C)=O + water (O) → acetic acid (CC(=O)O) + CC(=O)OC(=O)CN	22
CC(=O)NCC(=O)OC(C)=O + water (O) → CC(=O)NCC(=O)O + acetic acid (CC(=O)O)	-45
NN(N)C(=O)O + methanol (CO) → COC(=O)N(N)N + water (O)	-1
NN(N)C(=O)O + water (O) → NNN + O=C(O)O	29
OCCC(O)CBr → C=C(O)CCO + hydrogen bromide (Br)	54
OCCC(O)CBr + chlorine (ClCl) → OCC(Cl)C(O)CBr + hydrogen chloride (Cl)	-124
COc1ccc(C=Cc2ccccc2)cc1 + nitric acid (O[N+](=O)[O-]) → COc1ccc(C=Cc2ccccc2)cc1[N+](=O)[O-] + water (O)	-104
COc1ccc(C=Cc2ccccc2)cc1 + bromine (BrBr) → COc1ccc(C(Br)C(Br)c2ccccc2)cc1	-96
C1=C(C2CO2)C1Cc1ccccc1 + chlorine (ClCl) → ClC1(C2=CC2Cc2ccccc2)CO1 + hydrogen chloride (Cl)	-116
C1=C(C2CO2)C1Cc1ccccc1 + chlorine (ClCl) → Clc1cccc(CC2C=C2C2CO2)c1 + hydrogen chloride (Cl)	-126
N#CC(CC1CC1)C1CC1 + water (O) → NC(=O)C(CC1CC1)C1CC1	-71
N#CC(CC1CC1)C1CC1 + chlorine (ClCl) → N#CC(CC1(Cl)CC1)C1CC1 + hydrogen chloride (Cl)	-126